Computed bond strengths of O=C(O)C(=O)CC1CO1 (isolated molecules, 298.15 K, some bonds left out, ±2 kJ/mol)

bond: radicals formed; bond dissociation enthalpy (kJ/mol)
- C-O: O=[C]C(=O)CC1CO1 + hydroxyl radical ([OH]); 453
- C-C: O=[C]O + O=[C]CC1CO1; 339
- C-C: O=[C]C(=O)O + [CH2]C1CO1; 354
- C-C: [CH2]C(=O)C(=O)O + [CH]1CO1; 367
- C-H: O=C(O)C(=O)[CH]C1CO1 + hydrogen atom ([H]); 370
- C-H: O=C(O)C(=O)C[C]1CO1 + hydrogen atom ([H]); 433
- C-H: O=C(O)C(=O)CC1[CH]O1 + hydrogen atom ([H]); 435